## Conformers, calculated (isolated molecules, atoms numbered as in the SMILES, hydrogens last, ±0.4 kJ/mol)

### CN[C@H]1[C@H]([C@@H](C)c2ccco2)CC[C@H]2SC[C@H](C(F)F)[C@H]12

conformer	shape	energy above the lowest (kJ/mol)
1	C1-N2-C3-C4 -55°; C3-C4-C5-C6 177°; C4-C5-C7-C8 -92°; C16-C17-C18-F19 60°; N2 on C3 equatorial; C5 on C4 equatorial; S15 on C14 equatorial; C17 on C21 equatorial	0.00
2	C1-N2-C3-C4 -63°; C3-C4-C5-C6 -47°; C4-C5-C7-C8 -124°; C16-C17-C18-F19 -57°; N2 on C3 equatorial; C5 on C4 equatorial; S15 on C14 equatorial; C17 on C21 equatorial	4.40
3	C1-N2-C3-C4 -69°; C3-C4-C5-C6 156°; C4-C5-C7-C8 -117°; C16-C17-C18-F19 60°; N2 on C3 equatorial; C5 on C4 equatorial; S15 on C14 equatorial; C17 on C21 equatorial	5.85
4	C1-N2-C3-C4 150°; C3-C4-C5-C6 177°; C4-C5-C7-C8 109°; C16-C17-C18-F19 70°; N2 on C3 equatorial; C5 on C4 equatorial; S15 on C14 equatorial; C17 on C21 equatorial	13.56
5	C1-N2-C3-C4 -69°; C3-C4-C5-C6 -41°; C4-C5-C7-C8 -123°; C16-C17-C18-F19 174°; N2 on C3 equatorial; C5 on C4 equatorial; S15 on C14 equatorial; C17 on C21 equatorial	16.71

### CN[C@H]1[C@H]([C@@H](C)c2ccco2)CC[C@H]2SC[C@@H](C(F)F)[C@H]12

conformer	shape	energy above the lowest (kJ/mol)
1	C1-N2-C3-C4 -58°; C3-C4-C5-C6 -46°; C4-C5-C7-C8 -123°; C16-C17-C18-F19 61°; N2 on C3 equatorial; C5 on C4 equatorial; S15 on C14 equatorial; C17 on C21 equatorial	0.00
2	C1-N2-C3-C4 121°; C3-C4-C5-C6 157°; C4-C5-C7-C8 -113°; C16-C17-C18-F19 68°; N2 on C3 equatorial; C5 on C4 equatorial; S15 on C14 equatorial; C17 on C21 equatorial	5.76
3	C1-N2-C3-C4 115°; C3-C4-C5-C6 157°; C4-C5-C7-C8 89°; C16-C17-C18-F19 -60°; N2 on C3 equatorial; C5 on C4 equatorial; S15 on C14 equatorial; C17 on C21 equatorial	9.31
4	C1-N2-C3-C4 -46°; C3-C4-C5-C6 178°; C4-C5-C7-C8 111°; C16-C17-C18-F19 -148°; N2 on C3 equatorial; C5 on C4 equatorial; S15 on C14 equatorial; C17 on C21 equatorial	14.46

### C#CCO[C@]1(C(=O)O)CCC[C@H](C(=O)[C@H]2CCCN2)C1

conformer	shape	energy above the lowest (kJ/mol)
1	C2-C3-O4-C5 60°; C3-O4-C5-C6 -80°; O4-C5-C6-O7 139°; C5-C6-O8-H24 -179°; C11-C12-C13-O14 -46°; O4 on C5 equatorial; C6 on C5 axial; C13 on C12 equatorial	0.00
2	C2-C3-O4-C5 -59°; C3-O4-C5-C6 80°; O4-C5-C6-O7 -140°; C5-C6-O8-H24 178°; C11-C12-C13-O14 -42°; O4 on C5 equatorial; C6 on C5 axial; C13 on C12 equatorial	2.06
3	C2-C3-O4-C5 59°; C3-O4-C5-C6 -87°; O4-C5-C6-O7 155°; C5-C6-O8-H24 11°; C11-C12-C13-O14 -57°; O4 on C5 equatorial; C6 on C5 axial; C13 on C12 equatorial; hydrogen bond O8-H···O4 1.99 Å	2.87
4	C2-C3-O4-C5 -100°; C3-O4-C5-C6 -69°; O4-C5-C6-O7 -1°; C5-C6-O8-H24 180°; C11-C12-C13-O14 -92°	14.84